## Computed geometry and vibrations (gas phase, Å, at the energy minimum)

### CC(C)c1cc(/N=C\N2CC[C@H]3CSCNC[C@]3(P(C)C)C2)[nH]n1, C17H30N5PS

54
CC(C)c1cc(/N=C\N2CC[C@H]3CSCNC[C@]3(P(C)C)C2)[nH]n1
C 2.85 2.32 1.68
N 3.51 -0.38 -0.59
H 1.41 5.44 1.89
H -3.43 0.49 -1.87
H 1.12 -0.04 -2.87
H 1.11 2.22 3.79
H 1.15 -2.37 1.45
H -4.92 -3.38 -0.55
C 2.35 1.54 0.61
H -0.51 -0.88 2.43
N 4.32 0.85 1.27
H 5.19 0.36 1.35
C -1.06 -1.53 -0.95
H 1.43 1.64 0.07
C -1.99 -2.46 -1.73
H -2.66 -0.29 1.86
H -1.80 -2.32 -2.80
C 1.09 -1.34 1.08
C -2.57 0.47 -2.54
H 0.29 -3.16 -0.62
C 0.90 3.01 3.07
C -2.74 -0.80 0.90
N 4.04 1.89 2.09
H 1.18 4.25 0.61
H -1.45 -2.52 0.92
N 1.33 -1.37 -0.35
C 2.18 3.47 2.37
H -3.28 -3.80 -0.06
C 1.87 4.59 1.38
H -0.22 -0.84 -3.73
P -0.99 0.24 -1.63
H -1.70 -3.50 -1.50
H -2.98 -0.04 0.16
C 3.34 0.59 0.38
H 1.85 -0.75 1.58
C 0.34 -2.16 -1.06
H 2.78 4.94 0.89
C -1.40 -1.48 0.57
C 2.55 -1.16 -0.93
C -0.29 -0.78 1.37
H -2.50 1.44 -3.03
N -3.41 -2.27 -1.50
C -3.93 -2.97 -0.34
H 2.70 -1.74 -1.84
S -4.16 -1.89 1.11
C 0.06 0.02 -3.13
H -2.75 -0.29 -3.30
H 2.88 3.83 3.12
H 0.18 2.62 2.34
H 0.43 3.84 3.60
H -3.95 -2.51 -2.32
H 0.63 -2.26 -2.10
H -0.07 0.92 -3.73
H -0.30 0.29 1.13

Harmonic vibrations (cm^-1): 10, 20, 23, 47, 64, 75, 84, 85, 117, 143, 162, 180, 191, 214, 225, 231, 235, 238, 258, 260, 266, 278, 287, 299, 305, 325, 331, 355, 372, 385, 422, 423, 437, 446, 474, 490, 512, 529, 544, 556, 586, 603, 666, 694, 696, 715, 717, 738, 756, 767, 788, 791, 812, 838, 842, 874, 877, 891, 908, 909, 933, 945, 953, 967, 974, 979, 992, 996, 1022, 1039, 1046, 1065, 1073, 1092, 1115, 1123, 1140, 1148, 1152, 1172, 1192, 1201, 1205, 1217, 1231, 1247, 1272, 1289, 1295, 1304, 1318, 1323, 1334, 1335, 1344, 1348, 1352, 1355, 1373, 1385, 1399, 1400, 1410, 1413, 1418, 1448, 1456, 1458, 1465, 1473, 1475, 1479, 1480, 1481, 1483, 1493, 1493, 1494, 1496, 1500, 1505, 1507, 1510, 1530, 1595, 1686, 2920, 2955, 2980, 2982, 3005, 3020, 3024, 3030, 3030, 3044, 3055, 3057, 3061, 3095, 3097, 3097, 3104, 3105, 3106, 3106, 3109, 3112, 3115, 3118, 3136, 3152, 3158, 3239, 3579, 3682
Zero-point energy: 293.1 kcal/mol
Entropy at 298.15 K (vibrations below 60 cm^-1 counted as 60): 696.2 J/(mol K)
Rotational constants (GHz): 0.342, 0.127, 0.116

### N#C[C@H](O)C(=O)OCC(F)(F)F, C5H4F3NO3

16
N#C[C@H](O)C(=O)OCC(F)(F)F
C -0.93 0.74 1.17
F -0.48 1.79 3.20
N -1.38 -0.82 -3.36
C 0.04 1.58 1.99
O 1.44 -2.03 -1.86
C 0.70 -0.86 -1.73
H -1.84 1.31 1.02
C 0.17 -0.71 -0.31
O 0.23 -1.60 0.49
O -0.36 0.50 -0.11
F 0.27 2.76 1.42
H 1.19 -2.60 -1.12
F 1.21 0.96 2.13
C -0.46 -0.84 -2.65
H 1.32 0.00 -1.97
H -1.12 -0.19 1.69

Harmonic vibrations (cm^-1): 29, 46, 61, 66, 115, 214, 227, 259, 286, 329, 362, 396, 439, 486, 536, 560, 601, 645, 691, 785, 859, 901, 971, 1012, 1062, 1146, 1216, 1221, 1238, 1295, 1331, 1346, 1353, 1437, 1452, 1487, 1825, 2294, 3081, 3113, 3184, 3750
Zero-point energy: 62.5 kcal/mol
Entropy at 298.15 K (vibrations below 60 cm^-1 counted as 60): 454.7 J/(mol K)
Rotational constants (GHz): 1.977, 0.473, 0.433

### C#CC/C=C/C=N/C(=C)C, C9H11N

21
C#CC/C=C/C=N/C(=C)C
C 2.84 1.86 0.90
C 1.68 2.82 3.10
H 0.23 0.95 1.31
C -1.87 -1.62 -0.95
C -3.23 -1.19 -1.40
H -0.38 -3.10 -0.82
H 1.22 3.20 3.98
N -1.23 -0.68 -0.12
H -3.86 -0.96 -0.54
C 2.21 2.39 2.11
H 3.15 2.69 0.27
H -3.16 -0.28 -2.00
H -3.71 -1.96 -2.00
C 1.98 0.92 0.11
H 3.76 1.34 1.18
H 2.43 0.52 -0.79
H -1.89 -3.54 -1.81
H 0.46 -0.74 -1.31
C -0.03 -0.35 -0.42
C 0.72 0.57 0.42
C -1.34 -2.82 -1.22

Harmonic vibrations (cm^-1): 45, 67, 73, 138, 145, 185, 215, 262, 313, 324, 339, 404, 496, 523, 564, 650, 657, 670, 750, 792, 864, 873, 903, 966, 978, 995, 1014, 1028, 1057, 1074, 1183, 1240, 1257, 1297, 1327, 1361, 1392, 1414, 1440, 1468, 1483, 1499, 1666, 1676, 1708, 2182, 3028, 3032, 3042, 3062, 3109, 3142, 3149, 3156, 3192, 3250, 3464
Zero-point energy: 108.1 kcal/mol
Entropy at 298.15 K (vibrations below 60 cm^-1 counted as 60): 438.6 J/(mol K)
Rotational constants (GHz): 3.636, 0.461, 0.429

### CNc1nsc(NC(=O)c2nccc3ccc4c(c23)CSCC4)n1, C16H15N5OS2

39
CNc1nsc(NC(=O)c2nccc3ccc4c(c23)CSCC4)n1
C -0.92 2.90 0.10
H -0.93 -5.26 1.23
C 3.26 -3.33 -1.75
N -2.43 -0.76 0.43
C -0.38 -4.39 0.90
S 0.62 3.45 0.64
C -3.11 -1.91 0.65
C -0.36 -2.01 0.30
C 1.79 -1.11 -0.84
H -0.14 7.59 -0.34
C 3.11 -3.45 -0.23
H 1.17 -0.30 -1.21
C -1.12 -0.80 0.31
C -1.07 -3.17 0.70
C 1.01 -2.14 -0.07
N -1.73 3.86 -0.24
H 3.70 -2.67 0.25
H -1.06 7.51 1.16
N 0.17 5.03 0.42
H -4.18 -1.82 0.72
H -2.25 1.37 -0.23
O 0.63 0.76 0.84
C -1.05 5.05 -0.05
H -2.69 6.12 -0.42
H 2.79 -4.18 -2.24
C -2.47 -3.10 0.86
C -1.13 7.46 0.08
N -1.29 1.58 0.00
H 1.51 -5.37 0.86
H -3.03 -3.98 1.14
H -1.77 8.27 -0.28
C 1.67 -3.33 0.17
C -0.48 0.56 0.40
H 2.58 -0.67 -0.24
S 2.48 -1.81 -2.38
H 4.31 -3.32 -2.02
C 0.97 -4.45 0.68
N -1.69 6.21 -0.38
H 3.51 -4.41 0.09

Harmonic vibrations (cm^-1): 18, 42, 43, 62, 78, 83, 117, 126, 140, 148, 173, 185, 204, 220, 237, 263, 288, 316, 330, 337, 371, 392, 419, 451, 473, 481, 501, 527, 540, 562, 573, 602, 610, 636, 646, 679, 690, 693, 719, 729, 749, 753, 782, 791, 808, 822, 852, 858, 870, 876, 898, 968, 976, 982, 986, 993, 1020, 1030, 1104, 1127, 1138, 1150, 1160, 1164, 1185, 1190, 1194, 1210, 1242, 1251, 1261, 1285, 1304, 1322, 1333, 1348, 1362, 1375, 1400, 1443, 1459, 1461, 1469, 1486, 1492, 1496, 1502, 1513, 1530, 1541, 1589, 1598, 1608, 1630, 1653, 1734, 3028, 3042, 3058, 3083, 3094, 3110, 3115, 3151, 3167, 3175, 3187, 3195, 3206, 3589, 3647
Zero-point energy: 187.1 kcal/mol
Entropy at 298.15 K (vibrations below 60 cm^-1 counted as 60): 622.6 J/(mol K)
Rotational constants (GHz): 0.406, 0.107, 0.090